A distorted molecule: calculated positions (Å), displacements from the relaxed shape (Å), forces (eV/Å, ±0.009) and work on the way back, half of force times distance (eV); atoms in the order of the SMILES, hydrogens last

## N=C(CCN)OCc1ccc([N+](=O)[O-])cc1

{"atoms": ["N", "C", "C", "C", "N", "O", "C", "C", "C", "C", "C", "N", "O", "O", "C", "C", "H", "H", "H", "H", "H", "H", "H", "H", "H", "H", "H", "H", "H"],
 "positions": [[1.11, 1.82, -0.06], [0.54, 1.28, 0.9], [1.2, 0.92, 2.44], [0.66, 1.64, 3.61], [1.18, 1.51, 4.71], [-0.73, 0.72, 1.11], [-1.34, 0.91, -0.11], [-0.88, -0.03, -1.23], [-1.41, -1.39, -1.07], [-0.99, -2.4, -1.96], [-0.31, -2.23, -3.05], [0.0, -3.12, -4.07], [0.71, -2.88, -5.1], [-0.51, -4.26, -3.92], [0.11, -0.88, -3.21], [-0.3, 0.14, -2.28], [1.96, 2.13, 0.12], [1.04, -0.16, 2.63], [2.18, 1.32, 2.42], [-0.46, 1.44, 3.41], [0.43, 2.77, 3.35], [1.05, 0.51, 4.98], [0.83, 1.91, 5.47], [-1.15, 2.04, -0.78], [-2.54, 0.9, -0.01], [-2.21, -1.64, -0.17], [-1.4, -3.32, -1.87], [0.65, -0.68, -4.17], [0.17, 1.04, -2.49]],
 "displacements": [[0.0, -0.03, -0.1], [-0.06, 0.04, -0.13], [-0.02, -0.04, 0.07], [0.15, -0.05, 0.1], [-0.03, 0.09, -0.05], [-0.06, -0.05, 0.12], [0.03, -0.03, 0.14], [0.12, 0.09, 0.02], [0.04, 0.04, -0.02], [0.14, 0.03, -0.01], [0.04, -0.13, 0.0], [0.01, 0.04, -0.06], [0.03, -0.04, -0.12], [-0.08, 0.02, -0.12], [0.0, -0.06, 0.06], [-0.08, -0.03, 0.08], [-0.09, -0.01, -0.15], [-0.13, -0.05, 0.08], [-0.09, 0.06, 0.07], [0.08, 0.03, -0.11], [-0.13, 0.0, 0.03], [-0.05, 0.06, -0.03], [0.02, -0.05, -0.04], [0.01, 0.11, -0.13], [-0.12, 0.04, -0.03], [-0.15, 0.02, 0.02], [0.07, 0.13, -0.05], [-0.07, -0.07, -0.03], [0.02, -0.14, 0.0]],
 "forces": [[-5.61, -1.56, -1.9], [1.58, -1.92, 7.41], [0.48, 0.56, -2.78], [-10.74, 5.97, -12.61], [6.97, -6.52, 8.47], [1.57, 1.95, -3.01], [-3.51, 3.13, -4.75], [-8.47, -5.47, 11.42], [-0.43, -0.22, 1.43], [-3.91, 0.08, 4.88], [4.07, 7.13, -3.15], [0.61, -4.08, -2.77], [-1.42, 0.7, 2.64], [0.38, 1.1, -0.02], [-0.39, -0.86, -1.35], [7.24, 0.45, -10.78], [4.61, 1.44, 1.22], [0.75, 0.41, -0.46], [1.53, -0.91, -0.52], [0.3, -0.63, 1.34], [1.54, -1.42, 0.19], [0.91, 0.55, 0.0], [-1.8, 2.93, 3.28], [-0.38, -2.64, 2.85], [2.73, -0.41, -0.04], [2.46, 0.52, -2.52], [-1.32, -2.89, 0.86], [-0.39, 0.34, 1.16], [0.64, 2.26, -0.48]],
 "work": [[-0.12], [0.57], [0.11], [1.59], [0.61], [0.28], [0.43], [0.64], [0.03], [0.3], [0.38], [0.0], [0.19], [0.0], [0.01], [0.73], [0.31], [0.08], [0.11], [0.07], [0.1], [0.01], [0.16], [0.33], [0.17], [0.2], [0.26], [0.02], [0.15]]}

Sum of the work: 7.71 eV. Energy above the relaxed shape: 7.62 eV